Isomers (computed, isolated molecules, 298.15 K)

C6H14N2O2 (±0.009 eV)

isomer: relative enthalpy (eV)
N[C@H]1CNCOC[C@H](O)C1: 0.000
N[C@H]1CNCOC[C@@H](O)C1: 0.014

C9H21O2P (±0.02 eV)

CO[C@](O)(CC(C)(C)C)P(C)C: 0.000
CP(C)COCOCC(C)(C)C: 0.171
COC(CP(C)C)(OC)C(C)C: 0.243

C6H10N2 (±0.008 eV)

C#C[C@H]1CC[C@H]1NN: 0.000
C#C[C@H]1CC[C@@H]1NN: 0.016

C7H8O2S (±0.02 eV)

O=C(O)CCc1cccs1: 0.000
CC(=O)OCc1cccs1: 0.387
CC(=O)c1ccc(CO)s1: 0.757
methylsulfonylbenzene (CS(=O)(=O)c1ccccc1): 0.787

C20H29NOS (±0.014 eV)

CCS[C@H]1C[C@H]2CC[C@@H](/C=N/c3cccc(C)c3)C[C@H](O)[C@@H]2C1: 0.000
CCS[C@H]1C[C@H]2CC[C@@H](/C=N\c3cccc(C)c3)C[C@H](O)[C@@H]2C1: 0.018
CCS[C@H]1C[C@H]2CC[C@H](/C=N\c3cccc(C)c3)C[C@@H](O)[C@H]2C1: 0.082
CCS[C@H]1C[C@@H]2CC[C@H](/C=N\c3cccc(C)c3)C[C@@H](O)[C@@H]2C1: 0.136

C11H11Cl (±0.02 eV)

C=Cc1cc(Cl)cc(C2CC2)c1: 0.000
C#Cc1cc(C(C)C)ccc1Cl: 0.240